Computed reaction thermochemistry (isolated molecules, 298.15 K, ±0.03 eV)

reaction: heat of reaction (eV); Gibbs energy of reaction (eV); log10 K
CN(C)COP(=O)(O)O + chlorine, ClCl → CN(C)C(Cl)OP(=O)(O)O + hydrogen chloride, Cl: -1.416; -1.428; 24.1
CN(C)COP(=O)(O)O + water, O → CN(C)CO + phosphoric acid, O=P(O)(O)O: 0.230; 0.131; -2.2
CN(C)COP(=O)(O)O + chlorine, ClCl → CN(CCl)COP(=O)(O)O + hydrogen chloride, Cl: -1.462; -1.475; 24.9
COCOP(=O)(O)O + chlorine, ClCl → COC(Cl)OP(=O)(O)O + hydrogen chloride, Cl: -1.329; -1.315; 22.2
COCOP(=O)(O)O + chlorine, ClCl → O=P(O)(O)OCOCCl + hydrogen chloride, Cl: -1.281; -1.286; 21.7
COCOP(=O)(O)O + water, O → COCO + phosphoric acid, O=P(O)(O)O: 0.056; -0.020; 0.3
methyl phosphate, COP(=O)(O)O + chlorine, ClCl → O=P(O)(O)OCCl + hydrogen chloride, Cl: -1.255; -1.202; 20.3
methyl phosphate, COP(=O)(O)O + water, O → methanol, CO + phosphoric acid, O=P(O)(O)O: 0.144; 0.129; -2.2
COc1ccc(COP(=O)(O)O)cc1 + nitric acid, O[N+](=O)[O-] → COc1ccc(COP(=O)(O)O)c([N+](=O)[O-])c1 + water, O: -1.223; -1.119; 18.9
COc1ccc(COP(=O)(O)O)cc1 + water, O → COc1ccc(CO)cc1 + phosphoric acid, O=P(O)(O)O: 0.179; 0.093; -1.6
COc1ccc(COP(=O)(O)O)cc1 + chlorine, ClCl → O=P(O)(O)OCc1ccc(OCCl)cc1 + hydrogen chloride, Cl: -1.285; -1.251; 21.1
COc1ccc(COP(=O)(O)O)cc1 + nitric acid, O[N+](=O)[O-] → COc1ccc(COP(=O)(O)O)cc1[N+](=O)[O-] + water, O: -0.996; -0.948; 16.0
CS(=O)(=O)COP(=O)(O)O + chlorine, ClCl → CS(=O)(=O)C(Cl)OP(=O)(O)O + hydrogen chloride, Cl: -1.066; -1.016; 17.2
CS(=O)(=O)COP(=O)(O)O + water, O → CS(=O)(=O)CO + phosphoric acid, O=P(O)(O)O: 0.116; 0.022; -0.4
CS(=O)(=O)COP(=O)(O)O + chlorine, ClCl → O=P(O)(O)OCS(=O)(=O)CCl + hydrogen chloride, Cl: -0.961; -0.919; 15.5
N#CCCOP(=O)(O)O + methane, C → hydrogen cyanide, C#N + CCCOP(=O)(O)O: 0.400; 0.346; -5.8
N#CCCOP(=O)(O)O + chlorine, ClCl → N#CC(Cl)COP(=O)(O)O + hydrogen chloride, Cl: -0.973; -0.952; 16.1
N#CCCOP(=O)(O)O + water, O → N#CCCO + phosphoric acid, O=P(O)(O)O: 0.127; 0.056; -0.9
N#CCCOP(=O)(O)O + chlorine, ClCl → N#CCC(Cl)OP(=O)(O)O + hydrogen chloride, Cl: -1.240; -1.196; 20.2